Calculated bond strengths of CSc1csc(C#N)n1 (isolated molecules, 298.15 K, from a machine-learned potential, ±0.5 kcal/mol):

bond  radicals formed           bond dissociation enthalpy (kcal/mol)
C-S   [CH3] + N#Cc1nc([S])cs1   69.8
C-S   C[S] + N#Cc1n[c]cs1       89.2
C-H   [CH2]Sc1csc(C#N)n1 + [H]  95.4
C-H   CSc1[c]sc(C#N)n1 + [H]    119.7
C-C   CSc1cs[c]n1 + [C]#N       127.7